Conformers of Cc1ccc(COC(=O)/C=C/c2cccs2)cc1 (calculated, isolated molecules, atoms numbered as in the SMILES, hydrogens last, from a machine-learned potential, ±0.1 kcal/mol)

| conformer | shape | ΔE (kcal/mol) |
| --- | --- | --- |
| 1 | C4-C5-C6-O7 -93°; C5-C6-O7-C8 87°; C6-O7-C8-O9 2°; O7-C8-C10-C11 -179°; C10-C11-C12-C13 -179° | 0.00 |
| 2 | C4-C5-C6-O7 -80°; C5-C6-O7-C8 -84°; C6-O7-C8-O9 -3°; O7-C8-C10-C11 -179°; C10-C11-C12-C13 -179° | 0.00 |
| 3 | C4-C5-C6-O7 -89°; C5-C6-O7-C8 180°; C6-O7-C8-O9 0°; O7-C8-C10-C11 180°; C10-C11-C12-C13 -180° | 0.58 |
| 4 | C4-C5-C6-O7 -87°; C5-C6-O7-C8 -87°; C6-O7-C8-O9 -4°; O7-C8-C10-C11 -6°; C10-C11-C12-C13 177° | 0.72 |
| 5 | C4-C5-C6-O7 60°; C5-C6-O7-C8 178°; C6-O7-C8-O9 0°; O7-C8-C10-C11 178°; C10-C11-C12-C13 179° | 0.72 |